Computed forces (±0.009 eV/Å), one bond to hydrogen stretched or pressed. Atoms in the order of the SMILES, hydrogens last

molecule                      bond    relaxed length (Å)  length (Å)  force on H, away from its neighbour (eV/Å)  energy above the relaxed shape (eV)
C=C[C@H](N/C=C/C(F)F)c1cccs1  N4–H19  1.01                1.21        -4.98                                       0.62